**Calculated bond lengths and angles (isolated molecules, atoms numbered as in the SMILES, hydrogens last)**

CCN1[C@@H](C(=O)OC)C[C@H]2[C@@H](O)S[C@@H]21:

{"bond": "C1-C2", "length_angstrom": 1.517}
{"bond": "C2-N3", "length_angstrom": 1.457}
{"bond": "N3-C4", "length_angstrom": 1.511}
{"bond": "C4-C5", "length_angstrom": 1.518}
{"bond": "C5=O6", "length_angstrom": 1.205}
{"bond": "C5-O7", "length_angstrom": 1.342}
{"bond": "O7-C8", "length_angstrom": 1.433}
{"bond": "C4-C9", "length_angstrom": 1.570}
{"bond": "C9-C10", "length_angstrom": 1.515}
{"bond": "C10-C11", "length_angstrom": 1.528}
{"bond": "C11-O12", "length_angstrom": 1.396}
{"bond": "C11-S13", "length_angstrom": 1.884}
{"bond": "S13-C14", "length_angstrom": 1.867}
{"bond": "C14-N3", "length_angstrom": 1.434}
{"bond": "C14-C10", "length_angstrom": 1.498}
{"bond": "C1-H15", "length_angstrom": 1.088}
{"bond": "C1-H16", "length_angstrom": 1.090}
{"bond": "C1-H17", "length_angstrom": 1.089}
{"bond": "C2-H18", "length_angstrom": 1.092}
{"bond": "C2-H19", "length_angstrom": 1.099}
{"bond": "C4-H20", "length_angstrom": 1.088}
{"bond": "C8-H21", "length_angstrom": 1.083}
{"bond": "C8-H22", "length_angstrom": 1.087}
{"bond": "C8-H23", "length_angstrom": 1.086}
{"bond": "C9-H24", "length_angstrom": 1.088}
{"bond": "C9-H25", "length_angstrom": 1.087}
{"bond": "C10-H26", "length_angstrom": 1.091}
{"bond": "C11-H27", "length_angstrom": 1.088}
{"bond": "O12-H28", "length_angstrom": 0.960}
{"bond": "C14-H29", "length_angstrom": 1.095}

{"angle": "C1-C2-N3", "value_degrees": 110.3}
{"angle": "C2-N3-C4", "value_degrees": 115.9}
{"angle": "C2-N3-C14", "value_degrees": 116.4}
{"angle": "C4-N3-C14", "value_degrees": 102.2}
{"angle": "N3-C4-C5", "value_degrees": 111.3}
{"angle": "N3-C4-C9", "value_degrees": 107.5}
{"angle": "C5-C4-C9", "value_degrees": 109.4}
{"angle": "C4-C5-O6", "value_degrees": 124.9}
{"angle": "C4-C5-O7", "value_degrees": 111.6}
{"angle": "O6-C5-O7", "value_degrees": 123.6}
{"angle": "C5-O7-C8", "value_degrees": 114.4}
{"angle": "C4-C9-C10", "value_degrees": 98.6}
{"angle": "C9-C10-C11", "value_degrees": 137.0}
{"angle": "C9-C10-C14", "value_degrees": 101.5}

CCN1[C@@H](C(=O)OC)C[C@H]2[C@H](O)S[C@@H]21:

{"bond": "C1-C2", "length_angstrom": 1.517}
{"bond": "C2-N3", "length_angstrom": 1.457}
{"bond": "N3-C4", "length_angstrom": 1.509}
{"bond": "C4-C5", "length_angstrom": 1.519}
{"bond": "C5=O6", "length_angstrom": 1.206}
{"bond": "C5-O7", "length_angstrom": 1.340}
{"bond": "O7-C8", "length_angstrom": 1.434}
{"bond": "C4-C9", "length_angstrom": 1.569}
{"bond": "C9-C10", "length_angstrom": 1.518}
{"bond": "C10-C11", "length_angstrom": 1.528}
{"bond": "C11-O12", "length_angstrom": 1.381}
{"bond": "C11-S13", "length_angstrom": 1.897}
{"bond": "S13-C14", "length_angstrom": 1.849}
{"bond": "C14-N3", "length_angstrom": 1.437}
{"bond": "C14-C10", "length_angstrom": 1.499}
{"bond": "C1-H15", "length_angstrom": 1.089}
{"bond": "C1-H16", "length_angstrom": 1.088}
{"bond": "C1-H17", "length_angstrom": 1.090}
{"bond": "C2-H18", "length_angstrom": 1.099}
{"bond": "C2-H19", "length_angstrom": 1.091}
{"bond": "C4-H20", "length_angstrom": 1.088}
{"bond": "C8-H21", "length_angstrom": 1.087}
{"bond": "C8-H22", "length_angstrom": 1.083}
{"bond": "C8-H23", "length_angstrom": 1.087}
{"bond": "C9-H24", "length_angstrom": 1.088}
{"bond": "C9-H25", "length_angstrom": 1.087}
{"bond": "C10-H26", "length_angstrom": 1.094}
{"bond": "C11-H27", "length_angstrom": 1.087}
{"bond": "O12-H28", "length_angstrom": 0.962}
{"bond": "C14-H29", "length_angstrom": 1.098}

{"angle": "C1-C2-N3", "value_degrees": 110.4}
{"angle": "C2-N3-C4", "value_degrees": 115.6}
{"angle": "C2-N3-C14", "value_degrees": 116.2}
{"angle": "C4-N3-C14", "value_degrees": 102.2}
{"angle": "N3-C4-C5", "value_degrees": 110.9}
{"angle": "N3-C4-C9", "value_degrees": 107.4}
{"angle": "C5-C4-C9", "value_degrees": 109.5}
{"angle": "C4-C5-O6", "value_degrees": 124.7}
{"angle": "C4-C5-O7", "value_degrees": 111.7}
{"angle": "O6-C5-O7", "value_degrees": 123.6}
{"angle": "C5-O7-C8", "value_degrees": 114.4}
{"angle": "C4-C9-C10", "value_degrees": 99.2}
{"angle": "C9-C10-C11", "value_degrees": 138.1}
{"angle": "C9-C10-C14", "value_degrees": 101.9}

CCN1[C@@H](C(=O)OC)C[C@H]2[C@H](O)S[C@H]21:

{"bond": "C1-C2", "length_angstrom": 1.517}
{"bond": "C2-N3", "length_angstrom": 1.463}
{"bond": "N3-C4", "length_angstrom": 1.465}
{"bond": "C4-C5", "length_angstrom": 1.524}
{"bond": "C5=O6", "length_angstrom": 1.207}
{"bond": "C5-O7", "length_angstrom": 1.333}
{"bond": "O7-C8", "length_angstrom": 1.431}
{"bond": "C4-C9", "length_angstrom": 1.537}
{"bond": "C9-C10", "length_angstrom": 1.527}
{"bond": "C10-C11", "length_angstrom": 1.532}
{"bond": "C11-O12", "length_angstrom": 1.402}
{"bond": "C11-S13", "length_angstrom": 1.844}
{"bond": "S13-C14", "length_angstrom": 1.841}
{"bond": "C14-N3", "length_angstrom": 1.443}
{"bond": "C14-C10", "length_angstrom": 1.557}
{"bond": "C1-H15", "length_angstrom": 1.089}
{"bond": "C1-H16", "length_angstrom": 1.088}
{"bond": "C1-H17", "length_angstrom": 1.089}
{"bond": "C2-H18", "length_angstrom": 1.100}
{"bond": "C2-H19", "length_angstrom": 1.090}
{"bond": "C4-H20", "length_angstrom": 1.091}
{"bond": "C8-H21", "length_angstrom": 1.084}
{"bond": "C8-H22", "length_angstrom": 1.087}
{"bond": "C8-H23", "length_angstrom": 1.087}
{"bond": "C9-H24", "length_angstrom": 1.089}
{"bond": "C9-H25", "length_angstrom": 1.087}
{"bond": "C10-H26", "length_angstrom": 1.088}
{"bond": "C11-H27", "length_angstrom": 1.089}
{"bond": "O12-H28", "length_angstrom": 0.960}
{"bond": "C14-H29", "length_angstrom": 1.086}

{"angle": "C1-C2-N3", "value_degrees": 111.5}
{"angle": "C2-N3-C4", "value_degrees": 113.0}
{"angle": "C2-N3-C14", "value_degrees": 113.8}
{"angle": "C4-N3-C14", "value_degrees": 105.3}
{"angle": "N3-C4-C5", "value_degrees": 112.2}
{"angle": "N3-C4-C9", "value_degrees": 106.1}
{"angle": "C5-C4-C9", "value_degrees": 111.7}
{"angle": "C4-C5-O6", "value_degrees": 124.4}
{"angle": "C4-C5-O7", "value_degrees": 111.5}
{"angle": "O6-C5-O7", "value_degrees": 123.9}
{"angle": "C5-O7-C8", "value_degrees": 114.3}
{"angle": "C4-C9-C10", "value_degrees": 104.1}
{"angle": "C9-C10-C11", "value_degrees": 116.0}
{"angle": "C9-C10-C14", "value_degrees": 103.4}

C1C[C@@H]2OCS[C@@H]2CCN1:

{"bond": "C1-C2", "length_angstrom": 1.526}
{"bond": "C2-C3", "length_angstrom": 1.518}
{"bond": "C3-O4", "length_angstrom": 1.421}
{"bond": "O4-C5", "length_angstrom": 1.396}
{"bond": "C5-S6", "length_angstrom": 1.832}
{"bond": "S6-C7", "length_angstrom": 1.825}
{"bond": "C7-C8", "length_angstrom": 1.526}
{"bond": "C8-C9", "length_angstrom": 1.524}
{"bond": "C9-N10", "length_angstrom": 1.455}
{"bond": "N10-C1", "length_angstrom": 1.458}
{"bond": "C7-C3", "length_angstrom": 1.539}
{"bond": "C1-H11", "length_angstrom": 1.089}
{"bond": "C1-H12", "length_angstrom": 1.102}
{"bond": "C2-H13", "length_angstrom": 1.090}
{"bond": "C2-H14", "length_angstrom": 1.090}
{"bond": "C3-H15", "length_angstrom": 1.098}
{"bond": "C5-H16", "length_angstrom": 1.085}
{"bond": "C5-H17", "length_angstrom": 1.092}
{"bond": "C7-H18", "length_angstrom": 1.091}
{"bond": "C8-H19", "length_angstrom": 1.091}
{"bond": "C8-H20", "length_angstrom": 1.091}
{"bond": "C9-H21", "length_angstrom": 1.090}
{"bond": "C9-H22", "length_angstrom": 1.102}
{"bond": "N10-H23", "length_angstrom": 1.010}

{"angle": "C2-C1-N10", "value_degrees": 111.4}
{"angle": "C1-C2-C3", "value_degrees": 115.2}
{"angle": "C2-C3-O4", "value_degrees": 106.9}
{"angle": "C2-C3-C7", "value_degrees": 116.7}
{"angle": "O4-C3-C7", "value_degrees": 107.5}
{"angle": "C3-O4-C5", "value_degrees": 107.8}
{"angle": "O4-C5-S6", "value_degrees": 106.4}
{"angle": "C5-S6-C7", "value_degrees": 91.6}
{"angle": "S6-C7-C8", "value_degrees": 111.5}
{"angle": "S6-C7-C3", "value_degrees": 103.6}
{"angle": "C8-C7-C3", "value_degrees": 116.2}
{"angle": "C7-C8-C9", "value_degrees": 113.3}
{"angle": "C8-C9-N10", "value_degrees": 113.5}
{"angle": "C9-N10-C1", "value_degrees": 115.0}

C1C[C@@H]2OCS[C@H]2CCN1:

{"bond": "C1-C2", "length_angstrom": 1.526}
{"bond": "C2-C3", "length_angstrom": 1.518}
{"bond": "C3-O4", "length_angstrom": 1.421}
{"bond": "O4-C5", "length_angstrom": 1.397}
{"bond": "C5-S6", "length_angstrom": 1.832}
{"bond": "S6-C7", "length_angstrom": 1.824}
{"bond": "C7-C8", "length_angstrom": 1.525}
{"bond": "C8-C9", "length_angstrom": 1.522}
{"bond": "C9-N10", "length_angstrom": 1.460}
{"bond": "N10-C1", "length_angstrom": 1.463}
{"bond": "C7-C3", "length_angstrom": 1.535}
{"bond": "C1-H11", "length_angstrom": 1.098}
{"bond": "C1-H12", "length_angstrom": 1.090}
{"bond": "C2-H13", "length_angstrom": 1.091}
{"bond": "C2-H14", "length_angstrom": 1.090}
{"bond": "C3-H15", "length_angstrom": 1.097}
{"bond": "C5-H16", "length_angstrom": 1.086}
{"bond": "C5-H17", "length_angstrom": 1.092}
{"bond": "C7-H18", "length_angstrom": 1.092}
{"bond": "C8-H19", "length_angstrom": 1.092}
{"bond": "C8-H20", "length_angstrom": 1.091}
{"bond": "C9-H21", "length_angstrom": 1.101}
{"bond": "C9-H22", "length_angstrom": 1.090}
{"bond": "N10-H23", "length_angstrom": 1.009}

{"angle": "C2-C1-N10", "value_degrees": 113.1}
{"angle": "C1-C2-C3", "value_degrees": 114.1}
{"angle": "C2-C3-O4", "value_degrees": 107.3}
{"angle": "C2-C3-C7", "value_degrees": 115.2}
{"angle": "O4-C3-C7", "value_degrees": 108.0}
{"angle": "C3-O4-C5", "value_degrees": 107.8}
{"angle": "O4-C5-S6", "value_degrees": 106.6}
{"angle": "C5-S6-C7", "value_degrees": 91.3}
{"angle": "S6-C7-C8", "value_degrees": 111.4}
{"angle": "S6-C7-C3", "value_degrees": 104.3}
{"angle": "C8-C7-C3", "value_degrees": 112.4}
{"angle": "C7-C8-C9", "value_degrees": 113.9}
{"angle": "C8-C9-N10", "value_degrees": 113.0}
{"angle": "C9-N10-C1", "value_degrees": 113.1}

ONC[C@@H]1NCO[C@@H]2CC[C@H]3CCC[C@@H]3[C@@H]12:

{"bond": "O1-N2", "length_angstrom": 1.446}
{"bond": "N2-C3", "length_angstrom": 1.457}
{"bond": "C3-C4", "length_angstrom": 1.525}
{"bond": "C4-N5", "length_angstrom": 1.470}
{"bond": "N5-C6", "length_angstrom": 1.434}
{"bond": "C6-O7", "length_angstrom": 1.416}
{"bond": "O7-C8", "length_angstrom": 1.418}
{"bond": "C8-C9", "length_angstrom": 1.515}
{"bond": "C9-C10", "length_angstrom": 1.525}
{"bond": "C10-C11", "length_angstrom": 1.516}
{"bond": "C11-C12", "length_angstrom": 1.523}
{"bond": "C12-C13", "length_angstrom": 1.544}
{"bond": "C13-C14", "length_angstrom": 1.548}
{"bond": "C14-C15", "length_angstrom": 1.532}
{"bond": "C15-C16", "length_angstrom": 1.530}
{"bond": "C16-C4", "length_angstrom": 1.535}
{"bond": "C16-C8", "length_angstrom": 1.541}
{"bond": "C15-C11", "length_angstrom": 1.532}
{"bond": "O1-H17", "length_angstrom": 0.959}
{"bond": "N2-H18", "length_angstrom": 1.017}
{"bond": "C3-H19", "length_angstrom": 1.095}
{"bond": "C3-H20", "length_angstrom": 1.083}
{"bond": "C4-H21", "length_angstrom": 1.095}
{"bond": "N5-H22", "length_angstrom": 1.016}
{"bond": "C6-H23", "length_angstrom": 1.087}
{"bond": "C6-H24", "length_angstrom": 1.095}
{"bond": "C8-H25", "length_angstrom": 1.103}
{"bond": "C9-H26", "length_angstrom": 1.093}
{"bond": "C9-H27", "length_angstrom": 1.090}
{"bond": "C10-H28", "length_angstrom": 1.095}
{"bond": "C10-H29", "length_angstrom": 1.091}
{"bond": "C11-H30", "length_angstrom": 1.098}
{"bond": "C12-H31", "length_angstrom": 1.093}
{"bond": "C12-H32", "length_angstrom": 1.089}
{"bond": "C13-H33", "length_angstrom": 1.089}
{"bond": "C13-H34", "length_angstrom": 1.089}
{"bond": "C14-H35", "length_angstrom": 1.088}
{"bond": "C14-H36", "length_angstrom": 1.092}
{"bond": "C15-H37", "length_angstrom": 1.099}
{"bond": "C16-H38", "length_angstrom": 1.099}

{"angle": "O1-N2-C3", "value_degrees": 106.5}
{"angle": "N2-C3-C4", "value_degrees": 113.4}
{"angle": "C3-C4-N5", "value_degrees": 106.1}
{"angle": "C3-C4-C16", "value_degrees": 115.1}
{"angle": "N5-C4-C16", "value_degrees": 111.5}
{"angle": "C4-N5-C6", "value_degrees": 112.1}
{"angle": "N5-C6-O7", "value_degrees": 113.2}
{"angle": "C6-O7-C8", "value_degrees": 110.4}
{"angle": "O7-C8-C9", "value_degrees": 107.7}
{"angle": "O7-C8-C16", "value_degrees": 112.3}
{"angle": "C9-C8-C16", "value_degrees": 112.8}
{"angle": "C8-C9-C10", "value_degrees": 111.0}
{"angle": "C9-C10-C11", "value_degrees": 109.8}
{"angle": "C10-C11-C12", "value_degrees": 117.1}